# Conformers (computed, gas phase, atoms numbered as in the SMILES, hydrogens last, from a machine-learned potential, ±0.1 kcal/mol)

## CC(C)[C@@H]1CCC[C@@H]1C(=O)O

| conformer | shape | energy above the lowest (kcal/mol) |
| --- | --- | --- |
| 1 | C1-C2-C4-C5 -178°; C7-C8-C9-O10 -36°; C8-C9-O11-H27 179° | 0.00 |
| 2 | C1-C2-C4-C5 52°; C7-C8-C9-O10 -18°; C8-C9-O11-H27 178° | 2.32 |
| 3 | C1-C2-C4-C5 180°; C7-C8-C9-O10 136°; C8-C9-O11-H27 -180° | 3.18 |
| 4 | C1-C2-C4-C5 41°; C7-C8-C9-O10 144°; C8-C9-O11-H27 -180° | 3.40 |

## CC(C)[C@@]1(C(=O)c2ccccc2)CC[C@@H](C)COC1

| conformer | shape | energy above the lowest (kcal/mol) |
| --- | --- | --- |
| 1 | C1-C2-C4-C5 171°; C2-C4-C5-O6 119°; C4-C5-C7-C8 123° | 0.00 |
| 2 | C1-C2-C4-C5 -72°; C2-C4-C5-O6 20°; C4-C5-C7-C8 170° | 1.33 |
| 3 | C1-C2-C4-C5 176°; C2-C4-C5-O6 124°; C4-C5-C7-C8 149° | 1.42 |
| 4 | C1-C2-C4-C5 -45°; C2-C4-C5-O6 100°; C4-C5-C7-C8 -165° | 1.43 |
| 5 | C1-C2-C4-C5 61°; C2-C4-C5-O6 -126°; C4-C5-C7-C8 -146° | 1.65 |

## CC(C)[C@@]1(C(=O)c2ccccc2)CC[C@H](C)COC1

| conformer | shape | energy above the lowest (kcal/mol) |
| --- | --- | --- |
| 1 | C1-C2-C4-C5 170°; C2-C4-C5-O6 109°; C4-C5-C7-C8 118° | 0.00 |
| 2 | C1-C2-C4-C5 -63°; C2-C4-C5-O6 99°; C4-C5-C7-C8 27° | 0.77 |
| 3 | C1-C2-C4-C5 168°; C2-C4-C5-O6 99°; C4-C5-C7-C8 -149° | 1.46 |
| 4 | C1-C2-C4-C5 -170°; C2-C4-C5-O6 -106°; C4-C5-C7-C8 -13° | 2.03 |

## C#C[C@@H]1CCC[C@@H]1CC

| conformer | shape | energy above the lowest (kcal/mol) |
| --- | --- | --- |
| 1 | C6-C7-C8-C9 -180° | 0.00 |
| 2 | C6-C7-C8-C9 70° | 1.04 |
| 3 | C6-C7-C8-C9 -62° | 2.16 |
| 4 | C6-C7-C8-C9 155° | 2.40 |
| 5 | C6-C7-C8-C9 -39° | 3.46 |

## C#C[C@@H]1CCC[C@H]1CC

| conformer | shape | energy above the lowest (kcal/mol) |
| --- | --- | --- |
| 1 | C6-C7-C8-C9 -64° | 0.00 |
| 2 | C6-C7-C8-C9 180° | 0.68 |
| 3 | C6-C7-C8-C9 67° | 1.07 |

## CO[C@@H]1C[C@@H](C(F)(F)F)CO1

| conformer | shape | energy above the lowest (kcal/mol) |
| --- | --- | --- |
| 1 | C1-O2-C3-C4 179°; C4-C5-C6-F7 -61° | 0.00 |
| 2 | C1-O2-C3-C4 -84°; C4-C5-C6-F7 -61° | 3.49 |
| 3 | C1-O2-C3-C4 59°; C4-C5-C6-F7 175° | 4.25 |
| 4 | C1-O2-C3-C4 70°; C4-C5-C6-F7 -65° | 4.85 |